Effects of one substituent, calculated (gas phase, 298.15 K, ±2 kJ/mol):

Bond dissociation enthalpy

substituent	molecule	product	bond dissociation enthalpy (kJ/mol)
acetyl	C#Cc1ccc2ccc(C(C)=O)nc2c1	C#Cc1ccc2c[c]c(C(C)=O)nc2c1 + [H]	482.2
aminomethyl	C#Cc1ccc2ccc(CN)nc2c1	C#Cc1ccc2c[c]c(CN)nc2c1 + [H]	472.2
bromo	C#Cc1ccc2ccc(Br)nc2c1	C#Cc1ccc2c[c]c(Br)nc2c1 + [H]	479.3
methoxy	C#Cc1ccc2ccc(OC)nc2c1	C#Cc1ccc2c[c]c(OC)nc2c1 + [H]	479.7
isopropyl	C#Cc1ccc2ccc(C(C)C)nc2c1	C#Cc1ccc2c[c]c(C(C)C)nc2c1 + [H]	471.2
ethyl	C#Cc1ccc2ccc(CC)nc2c1	C#Cc1ccc2c[c]c(CC)nc2c1 + [H]	471.7
carboxy	C#Cc1ccc2ccc(C(=O)O)nc2c1	C#Cc1ccc2c[c]c(C(=O)O)nc2c1 + [H]	485.8
trifluoromethyl	C#Cc1ccc2ccc(C(F)(F)F)nc2c1	C#Cc1ccc2c[c]c(C(F)(F)F)nc2c1 + [H]	479.5
cyclopropyl	C#Cc1ccc2ccc(C3CC3)nc2c1	C#Cc1ccc2c[c]c(C3CC3)nc2c1 + [H]	472.8
methylsulfonyl	C#Cc1ccc2ccc(S(C)(=O)=O)nc2c1	C#Cc1ccc2c[c]c(S(C)(=O)=O)nc2c1 + [H]	484.8
acetamido	C#Cc1ccc2ccc(NC(C)=O)nc2c1	C#Cc1ccc2c[c]c(NC(C)=O)nc2c1 + [H]	476.9
acetoxy	C#Cc1ccc2ccc(OC(C)=O)nc2c1	C#Cc1ccc2c[c]c(OC(C)=O)nc2c1 + [H]	478.1

Deprotonation enthalpy

substituent	molecule	product	deprotonation enthalpy (kJ/mol)
methylsulfonyl	CS(=O)(=O)c1ccc(C(F)(F)F)[nH]1	CS(=O)(=O)c1ccc(C(F)(F)F)[n-]1	1356.9
cyano	N#Cc1ccc(C(F)(F)F)[nH]1	N#Cc1ccc(C(F)(F)F)[n-]1	1356.3
vinyl	C=Cc1ccc(C(F)(F)F)[nH]1	C=Cc1ccc(C(F)(F)F)[n-]1	1416.3
mercapto	FC(F)(F)c1ccc(S)[nH]1	FC(F)(F)c1ccc(S)[n-]1	1406.9
methoxycarbonyl	COC(=O)c1ccc(C(F)(F)F)[nH]1	COC(=O)c1ccc(C(F)(F)F)[n-]1	1401.0
methoxy	COc1ccc(C(F)(F)F)[nH]1	COc1ccc(C(F)(F)F)[n-]1	1422.6
methyl	Cc1ccc(C(F)(F)F)[nH]1	Cc1ccc(C(F)(F)F)[n-]1	1441.8
cyclopropyl	FC(F)(F)c1ccc(C2CC2)[nH]1	FC(F)(F)c1ccc(C2CC2)[n-]1	1432.7
nitro	O=[N+]([O-])c1ccc(C(F)(F)F)[nH]1	O=[N+]([O-])c1ccc(C(F)(F)F)[n-]1	1350.8
isopropyl	CC(C)c1ccc(C(F)(F)F)[nH]1	CC(C)c1ccc(C(F)(F)F)[n-]1	1433.6
acetamido	CC(=O)Nc1ccc(C(F)(F)F)[nH]1	CC(=O)Nc1ccc(C(F)(F)F)[n-]1	1409.7
ethynyl	C#Cc1ccc(C(F)(F)F)[nH]1	C#Cc1ccc(C(F)(F)F)[n-]1	1402.9

Proton affinity

substituent	molecule	product	proton affinity (kJ/mol)
methoxy	COC(=O)CC(=O)S	COC(=O)CC(=[OH+])S	859.2
hydroxy	O=C(O)CC(=O)S	O=C(O)CC(=[OH+])S	842.0
methyl	CC(=O)CC(=O)S	CC(=O)CC(=[OH+])S	854.0
chloromethyl	O=C(S)CC(=O)CCl	O=C(CCl)CC(=[OH+])S	830.1
oxiranyl	O=C(S)CC(=O)C1CO1	O=C(CC(=[OH+])S)C1CO1	846.5
H	O=CCC(=O)S	O=CCC(=[OH+])S	827.3